Bonds broken and formed (computed, isolated molecules, 298.15 K, bond dissociation enthalpies in kJ/mol, ±1.9 kJ/mol)

CCCSSCCN + hydrogen ([H][H]) -> ammonia (N) + CCCSSCC: ΔH -77 kJ/mol
  broken: N-C in CCCSSCCN 357, H-H in hydrogen ([H][H]) 435
  formed: N-H in ammonia (N) 449, C-H in CCCSSCC 420